Bonds broken and formed, calculated (gas phase, 298.15 K, bond dissociation enthalpies in kcal/mol, ±0.6 kcal/mol):

FC(F)(F)c1ccc(CC(=S)OCC2CO2)cc1 + ClCl → FC(F)(F)c1ccc(CC(=S)OCCl)cc1 + ClC1CO1; broken C-C in FC(F)(F)c1ccc(CC(=S)OCC2CO2)cc1 95.1, Cl-Cl in ClCl 57.8; formed C-Cl in FC(F)(F)c1ccc(CC(=S)OCCl)cc1 81.6, C-Cl in ClC1CO1 89.2; ΔH 152.9 - 170.8 = -17.9 kcal/mol

CCC(C)CCCc1ccccc1 + C → CCc1ccccc1 + CCC(C)CC; broken C-C in CCC(C)CCCc1ccccc1 77.1, C-H in C 104.7; formed C-C in CCc1ccccc1 77.5, C-H in CCC(C)CC 101.1; ΔH 181.8 - 178.6 = 3.2 kcal/mol

NCC1C=C1c1ccc(Cl)cc1 + OO → NO + OCC1C=C1c1ccc(Cl)cc1; broken N-C in NCC1C=C1c1ccc(Cl)cc1 81.7, O-O in OO 50.1; formed N-O in NO 63.6, C-O in OCC1C=C1c1ccc(Cl)cc1 90.5; ΔH 131.8 - 154.1 = -22.3 kcal/mol